Isomers of C5H6BN3O3, computed (isolated molecules, 298.15 K, machine-learned potential, ±0.02 eV):

isomer: enthalpy above the lowest of these (eV)
CC(=O)c1ncnc(B(O)O)n1: 1.169
OB(O)O/N=C/c1ccnnc1: 2.272
NC(=O)c1nccc(B(O)O)n1: 0.000
O/N=C/c1ccnc(B(O)O)n1: 2.248